## Bond lengths and angles of CC(=O)C[C@@H](C)C=O (calculated, gas phase, atoms numbered as in the SMILES, hydrogens last)

bond: length (Å)
C1-C2: 1.502
C2=O3: 1.212
C2-C4: 1.518
C4-C5: 1.517
C5-C6: 1.528
C5-C7: 1.507
C7=O8: 1.208

angle: value (degrees)
C1-C2-O3: 122.4
C1-C2-C4: 116.8
O3-C2-C4: 120.8
C2-C4-C5: 112.0
C4-C5-C6: 113.0
C4-C5-C7: 110.1
C6-C5-C7: 109.3
C5-C7-O8: 124.1